## Bond dissociation enthalpies, computed (gas phase, 298.15 K, from a machine-learned potential, ±0.019 eV)

### C#Cc1nnn[nH]1

{"bond": "C-C", "radicals_formed": "[C]#C + [c]1nnn[nH]1", "bond_dissociation_enthalpy_ev": 6.301}
{"bond": "C-H", "radicals_formed": "[C]#Cc1nnn[nH]1 + [H] (hydrogen atom)", "bond_dissociation_enthalpy_ev": 5.845}
{"bond": "N-H", "radicals_formed": "C#CC1=NN=N[N]1 + [H] (hydrogen atom)", "bond_dissociation_enthalpy_ev": 4.588}

### C#CCC[N+](=O)[O-]

{"bond": "C-H", "radicals_formed": "[C]#CCC[N+](=O)[O-] + [H] (hydrogen atom)", "bond_dissociation_enthalpy_ev": 5.803}
{"bond": "C-C", "radicals_formed": "[C]#C + [CH2]C[N+](=O)[O-]", "bond_dissociation_enthalpy_ev": 5.408}
{"bond": "C-H", "radicals_formed": "C#CC[CH][N+](=O)[O-] + [H] (hydrogen atom)", "bond_dissociation_enthalpy_ev": 4.211}
{"bond": "C-H", "radicals_formed": "C#C[CH]C[N+](=O)[O-] + [H] (hydrogen atom)", "bond_dissociation_enthalpy_ev": 3.898}
{"bond": "C-C", "radicals_formed": "C#C[CH2] + [CH2][N+](=O)[O-]", "bond_dissociation_enthalpy_ev": 3.389}
{"bond": "C-N", "radicals_formed": "C#CC[CH2] + O=[N+][O-]", "bond_dissociation_enthalpy_ev": 2.650}

### O=C1NC(O)C1B(O)O

{"bond": "B-O", "radicals_formed": "O=C1NC(O)C1[B]O + [OH] (hydroxyl radical)", "bond_dissociation_enthalpy_ev": 6.540}
{"bond": "O-H", "radicals_formed": "[O]B(O)C1C(=O)NC1O + [H] (hydrogen atom)", "bond_dissociation_enthalpy_ev": 5.052}
{"bond": "N-H", "radicals_formed": "O=C1[N]C(O)C1B(O)O + [H] (hydrogen atom)", "bond_dissociation_enthalpy_ev": 4.813}
{"bond": "C-B", "radicals_formed": "O=C1[CH]C(O)N1 + O[B]O", "bond_dissociation_enthalpy_ev": 4.663}
{"bond": "O-H", "radicals_formed": "[O]C1NC(=O)C1B(O)O + [H] (hydrogen atom)", "bond_dissociation_enthalpy_ev": 4.580}
{"bond": "C-O", "radicals_formed": "O=C1N[CH]C1B(O)O + [OH] (hydroxyl radical)", "bond_dissociation_enthalpy_ev": 4.333}
{"bond": "C-H", "radicals_formed": "O=C1N[C](O)C1B(O)O + [H] (hydrogen atom)", "bond_dissociation_enthalpy_ev": 4.238}
{"bond": "C-H", "radicals_formed": "O=C1NC(O)[C]1B(O)O + [H] (hydrogen atom)", "bond_dissociation_enthalpy_ev": 4.173}